**Calculated bond strengths of OCCC(O)CC1CCC1 (gas phase, 298.15 K, machine-learned potential, ±0.5 kcal/mol)**

| bond | radicals formed | bond dissociation enthalpy (kcal/mol) |
| --- | --- | --- |
| C-C | O[CH]CCO + [CH2]C1CCC1 | 84.0 |
| C-C | [CH2]O + [CH2]C(O)CC1CCC1 | 88.2 |
| C-C | [CH2]CO + O[CH]CC1CCC1 | 88.3 |
| C-C | [CH2]C(O)CCO + [CH]1CCC1 | 90.9 |
| C-H | OCC[C](O)CC1CCC1 + [H] | 92.4 |
| C-H | O[CH]CC(O)CC1CCC1 + [H] | 94.1 |
| C-O | [OH] + [CH2]CC(O)CC1CCC1 | 95.2 |
| C-O | OCC[CH]CC1CCC1 + [OH] | 96.8 |
| C-H | OCCC(O)C[C]1CCC1 + [H] | 98.0 |
| C-H | OCCC(O)[CH]C1CCC1 + [H] | 98.4 |
| C-H | OCCC(O)CC1[CH]CC1 + [H] | 99.9 |
| C-H | OCCC(O)CC1C[CH]C1 + [H] | 100.0 |
| C-H | OC[CH]C(O)CC1CCC1 + [H] | 101.1 |
| O-H | [O]C(CCO)CC1CCC1 + [H] | 105.5 |
| O-H | [O]CCC(O)CC1CCC1 + [H] | 106.0 |